Calculated bond lengths and angles of CO[C@@](N)(/C=N\O)CSc1ncsn1 (gas phase, atoms numbered as in the SMILES, hydrogens last):

bond     length (Å)
C1-O2    1.422
O2-C3    1.413
C3-N4    1.453
C3-C5    1.519
C5=N6    1.274
N6-O7    1.409
C3-C8    1.530
C8-S9    1.807
S9-C10   1.742
C10:N11  1.374
N11:C12  1.304
C12:S13  1.705
S13:N14  1.651
N14:C10  1.315
C1-H15   1.088
C1-H16   1.091
C1-H17   1.085
N4-H18   1.013
N4-H19   1.012
C5-H20   1.082
O7-H21   0.959
C8-H22   1.088
C8-H23   1.086
C12-H24  1.079

angle        value (degrees)
C1-O2-C3     115.4
O2-C3-N4     109.2
O2-C3-C5     102.5
O2-C3-C8     112.2
N4-C3-C5     113.7
N4-C3-C8     107.9
C5-C3-C8     111.4
C3-C5-N6     128.3
C5-N6-O7     112.3
C3-C8-S9     108.9
C8-S9-C10    99.1
S9-C10-N11   116.4
S9-C10-N14   123.9
N11-C10-N14  119.7